Calculated electron affinities of radicals (gas phase, 298.15 K, machine-learned potential, ±0.5 kcal/mol)

{"radical": "C=CC1(C[O])CC1", "anion": "C=CC1(C[O-])CC1", "electron_affinity_kcal_per_mol": 48.3}
{"radical": "C=CC1([N]O)CC1Br", "anion": "C=CC1([N-]O)CC1Br", "electron_affinity_kcal_per_mol": 24.5}
{"radical": "C=CC1(N[O])CC1Br", "anion": "C=CC1(N[O-])CC1Br", "electron_affinity_kcal_per_mol": 23.9}
{"radical": "C=CC1(SC)CC[N]C1", "anion": "C=CC1(SC)CC[N-]C1", "electron_affinity_kcal_per_mol": 21.2}
{"radical": "C=CC1C[C](C(=O)O)N1", "anion": "C=CC1C[C-](C(=O)O)N1", "electron_affinity_kcal_per_mol": 23.7}
{"radical": "C=CC1C[C](C(N)=O)N1", "anion": "C=CC1C[C-](C(N)=O)N1", "electron_affinity_kcal_per_mol": 21.7}
{"radical": "C=CC1CC(C([NH])=O)N1", "anion": "C=CC1CC(C([NH-])=O)N1", "electron_affinity_kcal_per_mol": 73.8}
{"radical": "C=CC1CC(C(N)=O)[N]1", "anion": "C=CC1CC(C(N)=O)[N-]1", "electron_affinity_kcal_per_mol": 35.1}
{"radical": "C=CC1CC(OC)C[N]1", "anion": "C=CC1CC(OC)C[N-]1", "electron_affinity_kcal_per_mol": 23.1}
{"radical": "C=CC1CC1[N]N", "anion": "C=CC1CC1[N-]N", "electron_affinity_kcal_per_mol": 10.9}